**Computed reaction enthalpies from bond strengths (isolated molecules, 298.15 K, bond dissociation enthalpies in kJ/mol, machine-learned potential, ±2 kJ/mol)**

CC(C)(C)c1cccc(OCN)c1 + S -> CC(C)(C)c1cccc(S)c1 + NCO; broken C-O in CC(C)(C)c1cccc(OCN)c1 423.1, S-H in S 380.5; formed C-S in CC(C)(C)c1cccc(S)c1 366.4, O-H in NCO 438.2; ΔH 803.6 - 804.6 = -1.0 kJ/mol